Distorted molecules: computed positions (Å) and forces (eV/Å, ±0.009); atoms in the order of the SMILES, hydrogens last

C=C[C@@H](N/C=C/c1ccc(N)cc1)OC:

Energy above the relaxed shape: 7.027 eV

Positions:
C1 2.660 2.453 -0.747
C2 3.251 1.379 0.100
C3 2.908 0.109 0.199
N4 2.012 -0.463 -0.930
C5 0.704 -0.269 -0.803
C6 -0.006 0.264 0.123
C7 -1.473 -0.081 0.265
C8 -2.207 -1.001 -0.597
C9 -3.652 -0.969 -0.581
C10 -4.339 -0.108 0.402
N11 -5.652 -0.145 0.377
C12 -3.614 0.818 1.050
C13 -2.204 0.760 0.874
O14 4.262 -0.593 -0.020
C15 4.095 -1.895 0.486
H16 2.742 3.419 -0.687
H17 1.973 2.263 -1.452
H18 4.047 1.742 0.739
H19 2.480 -0.094 0.978
H20 2.489 -0.233 -1.975
H21 0.134 -0.872 -1.659
H22 0.471 0.582 0.953
H23 -1.622 -1.719 -1.051
H24 -4.065 -1.768 -1.033
H25 -5.996 -0.501 -0.384
H26 -6.160 0.592 0.678
H27 -3.994 1.604 1.580
H28 -1.604 1.702 1.591
H29 3.879 -2.001 1.521
H30 5.129 -2.232 0.313
H31 3.560 -2.497 -0.286

Forces:
C1 2.708 -8.327 4.167
C2 -0.275 12.618 -3.393
C3 3.944 -5.266 -11.786
N4 5.443 1.638 -1.620
C5 -1.890 -3.176 -5.378
C6 -3.738 -1.631 0.743
C7 3.073 -2.772 -4.845
C8 -2.399 2.227 2.611
C9 4.562 2.195 3.276
C10 2.735 -1.150 -3.255
N11 0.028 -0.543 3.664
C12 3.080 -1.263 -0.903
C13 -2.171 7.614 6.945
O14 -3.342 1.215 1.754
C15 2.771 -1.311 -3.133
H16 1.781 5.176 1.102
H17 -2.592 -1.580 -2.272
H18 -0.139 -0.113 0.284
H19 -4.163 -2.955 8.792
H20 -1.776 -0.743 3.849
H21 1.058 1.559 1.615
H22 1.116 1.695 2.654
H23 0.526 -1.543 -1.458
H24 -2.034 -2.196 -1.581
H25 -2.506 -2.593 -4.902
H26 -1.514 2.650 1.363
H27 -1.176 1.628 1.393
H28 -1.673 -2.800 -2.319
H29 -0.764 0.078 0.675
H30 -0.160 -0.590 0.661
H31 -0.513 0.261 1.294

CCOP(OC)OC:

Energy above the relaxed shape: 2.934 eV

Positions:
C1 2.537 -0.188 -0.164
C2 1.474 0.198 -1.233
O3 0.303 0.422 -0.608
P4 -0.890 -0.729 -0.469
O5 -0.597 -1.503 0.996
C6 -0.361 -0.674 2.169
O7 -2.079 0.225 0.099
C8 -2.587 1.000 -0.728
H9 2.260 -1.262 0.233
H10 3.616 -0.361 -0.879
H11 2.708 0.638 0.460
H12 1.313 -0.671 -2.012
H13 1.825 1.111 -1.721
H14 0.176 -1.384 2.954
H15 0.276 0.057 2.068
H16 -1.296 -0.426 2.651
H17 -2.813 0.519 -1.866
H18 -3.479 1.345 -0.477
H19 -1.958 1.837 -1.059

Forces:
C1 1.903 -3.651 -4.433
C2 2.341 -2.413 -1.259
O3 -3.671 0.505 1.730
P4 1.084 -0.939 1.710
O5 0.285 1.768 -1.209
C6 -2.016 -6.596 2.596
O7 3.916 -5.285 5.246
C8 -0.508 3.522 -10.093
H9 0.708 2.502 -0.094
H10 -2.922 0.461 2.296
H11 0.142 0.556 1.371
H12 0.716 1.595 1.142
H13 -0.331 -0.138 -0.243
H14 -1.079 1.141 -1.620
H15 2.980 4.187 -1.246
H16 -0.174 0.431 -0.271
H17 0.470 0.555 2.483
H18 -3.919 1.594 1.457
H19 0.074 0.207 0.441